Computed effects of one substituent (isolated molecules, 298.15 K, from a machine-learned potential, ±0.02 eV):

Bond dissociation enthalpy

substituent: molecule | product | bond dissociation enthalpy (eV)
allyl: C=CCC(=O)CCC(=O)[Si](C)(C)C | C=CCC(=O)C[CH]C(=O)[Si](C)(C)C + [H] | 3.994
trifluoromethoxy: C[Si](C)(C)C(=O)CCC(=O)OC(F)(F)F | C[Si](C)(C)C(=O)[CH]CC(=O)OC(F)(F)F + [H] | 4.019
H: C[Si](C)(C)C(=O)CCC=O | C[Si](C)(C)C(=O)[CH]CC=O + [H] | 3.992
trimethylsilyl: C[Si](C)(C)C(=O)CCC(=O)[Si](C)(C)C | C[Si](C)(C)C(=O)[CH]CC(=O)[Si](C)(C)C + [H] | 3.910
methoxy: COC(=O)CCC(=O)[Si](C)(C)C | COC(=O)C[CH]C(=O)[Si](C)(C)C + [H] | 3.989
cyclobutyl: C[Si](C)(C)C(=O)CCC(=O)C1CCC1 | C[Si](C)(C)C(=O)[CH]CC(=O)C1CCC1 + [H] | 4.018
dihydroxyboryl: C[Si](C)(C)C(=O)CCC(=O)B(O)O | C[Si](C)(C)C(=O)[CH]CC(=O)B(O)O + [H] | 3.831

substituent: molecule | product | bond dissociation enthalpy (eV)
cyclopropyl: COC(O)(S)CC1CC1 | C[O] + O[C](S)CC1CC1 | 3.694
propargyl: C#CCCC(O)(S)OC | C#CCC[C](O)S + C[O] | 3.724
aminomethyl: COC(O)(S)CCN | C[O] + NCC[C](O)S | 3.752
cyclobutyl: COC(O)(S)CC1CCC1 | C[O] + O[C](S)CC1CCC1 | 3.666
nitro: COC(O)(S)C[N+](=O)[O-] | C[O] + O=[N+]([O-])C[C](O)S | 3.702
ethyl: CCCC(O)(S)OC | CCC[C](O)S + C[O] | 3.697
H: COC(C)(O)S | C[O] + C[C](O)S | 3.686

Imine formation with methylamine with CN

substituent: molecule | product | reaction enthalpy (eV)
cyclopropyl: N#Cc1ccc(CC(C=O)C2CC2)cc1 | CN=CC(Cc1ccc(C#N)cc1)C1CC1 + O | -0.243
H: N#Cc1ccc(CCC=O)cc1 | CN=CCCc1ccc(C#N)cc1 + O | -0.182
isopropenyl: C=C(C)C(C=O)Cc1ccc(C#N)cc1 | C=C(C)C(C=NC)Cc1ccc(C#N)cc1 + O | -0.217
carboxy: N#Cc1ccc(CC(C=O)C(=O)O)cc1 | CN=CC(Cc1ccc(C#N)cc1)C(=O)O + O | -0.336
chloro: N#Cc1ccc(CC(Cl)C=O)cc1 | CN=CC(Cl)Cc1ccc(C#N)cc1 + O | -0.274
2-thienyl: N#Cc1ccc(CC(C=O)c2cccs2)cc1 | CN=CC(Cc1ccc(C#N)cc1)c1cccs1 + O | -0.260
methyl: CC(C=O)Cc1ccc(C#N)cc1 | CN=CC(C)Cc1ccc(C#N)cc1 + O | -0.233